Computed tautomeric equilibria (isolated molecules, 298.15 K, from a machine-learned potential, ±0.4 kcal/mol):

tautomer A	tautomer B	ΔH (A to B) (kcal/mol)	ΔG (A to B) (kcal/mol)	B at equilibrium (%)
S=C1C=NC=CC1	3-mercaptopyridine, Sc1cccnc1	-27.6	-27.6	>99
S=C1CC=CN=C1c1ccccc1	Sc1cccnc1-c1ccccc1	-27.7	-27.7	>99
S=C1CC=CN=C1CCl	Sc1cccnc1CCl	-28.7	-28.2	>99
S=c1[nH]cccc1C1CC1	Sc1ncccc1C1CC1	-1.5	-1.7	95
S=c1[nH]cccc1Cl	Sc1ncccc1Cl	-3.3	-3.6	>99
[N-]=[N+]=Cc1ncccc1C(=N)O	[N-]=[N+]=Cc1ncccc1C(N)=O	-12.5	-12.7	>99
[N-]=[NH+]C=C1N=CC=CC1=O	[N-]=[N+]=Cc1ncccc1O	-48.6	-48.7	>99
[N-]=[N+]=CC1=NC=CCC1=O	[N-]=[N+]=Cc1ncccc1O	-18.7	-18.3	>99
[N-]=[N+]=NC(=O)C1N=CC=CC1=O	[N-]=[N+]=NC(=O)c1ncccc1O	-29.4	-28.0	>99
[N-]=[N+]=NC(=O)C1=NC=CCC1=O	[N-]=[N+]=NC(=O)c1ncccc1O	-32.5	-31.0	>99
C#Cc1ccc(OC(=C)O)[nH]1	C#Cc1ccc(OC(C)=O)[nH]1	-27.3	-27.9	>99
C#CC1=CCC(S)=N1	C#Cc1ccc(S)[nH]1	-13.4	-13.5	>99
C#CC1=CCC(=S)N1	C#Cc1ccc(S)[nH]1	-5.9	-6.1	>99
CC(C)=C1C=CC(Br)=N1	C=C(C)c1ccc(Br)[nH]1	-3.9	-3.7	>99
C=C(C)C1=CCC(=N)N1	C=C(C)c1ccc(N)[nH]1	-6.6	-7.0	>99
CC(C)=C1C=CC(=N)N1	C=C(C)c1ccc(N)[nH]1	-0.6	-0.3	61
C=C(C)C1=CCC(N)=N1	C=C(C)c1ccc(N)[nH]1	-3.8	-4.5	>99
CC(C)=C1C=CC(N)=N1	C=C(C)c1ccc(N)[nH]1	2.4	2.1	3